# Conformers (calculated, gas phase, atoms numbered as in the SMILES, hydrogens last, machine-learned potential, ±0.1 kcal/mol)

## C#CC(=C)/C=C/SC

conformer: shape, ΔE (kcal/mol)
- 1: C2-C3-C5-C6 0°; C5-C6-S7-C8 180°, 0.00
- 2: C2-C3-C5-C6 147°; C5-C6-S7-C8 150°, 3.07

16
C#CC(=C)/C=C/SC conformer 1, 0.00 kcal/mol
C 1.485 -1.881 1.573
C 1.083 -1.709 0.448
C 0.583 -1.469 -0.875
C 0.811 -2.362 -1.857
C -0.168 -0.241 -1.115
C -0.418 0.675 -0.168
S -1.312 2.140 -0.465
C -1.278 2.858 1.186
H 1.848 -2.050 2.556
H 0.436 -2.185 -2.854
H 1.369 -3.267 -1.670
H -0.529 -0.094 -2.127
H -0.059 0.527 0.843
H -1.773 2.205 1.900
H -0.256 3.056 1.499
H -1.821 3.798 1.126

16
C#CC(=C)/C=C/SC conformer 2, 3.07 kcal/mol
C -2.806 -0.161 -2.701
C -2.270 -0.014 -1.630
C -1.600 0.120 -0.368
C -2.070 0.965 0.567
C -0.404 -0.713 -0.181
C 0.649 -0.322 0.551
S 1.992 -1.366 0.924
C 3.304 -0.135 1.041
H -3.288 -0.276 -3.640
H -1.606 1.021 1.541
H -2.927 1.589 0.369
H -0.386 -1.671 -0.684
H 0.676 0.670 0.990
H 3.497 0.321 0.073
H 3.043 0.628 1.771
H 4.196 -0.656 1.378

## C#CC(=C)/C=C\SC

- 1: C2-C3-C5-C6 0°; C5-C6-S7-C8 -179°, 0.00
- 2: C2-C3-C5-C6 151°; C5-C6-S7-C8 -161°, 0.10
- 3: C2-C3-C5-C6 -36°; C5-C6-S7-C8 -39°, 3.33

16
C#CC(=C)/C=C\SC conformer 1, 0.00 kcal/mol
C 1.610 2.031 1.101
C 1.352 1.461 0.069
C 1.060 0.795 -1.165
C 1.713 1.163 -2.286
C 0.065 -0.271 -1.208
C -0.687 -0.783 -0.217
S -0.743 -0.354 1.474
C -1.988 -1.550 1.997
H 1.823 2.519 2.019
H 2.451 1.949 -2.268
H 1.506 0.671 -3.226
H -0.082 -0.707 -2.189
H -1.372 -1.581 -0.477
H -2.929 -1.382 1.479
H -1.641 -2.567 1.834
H -2.138 -1.393 3.063

16
C#CC(=C)/C=C\SC conformer 2, 0.10 kcal/mol
C 0.310 -1.237 -3.729
C -0.060 -1.054 -2.595
C -0.450 -0.838 -1.230
C -1.753 -0.710 -0.917
C 0.650 -0.777 -0.264
C 0.678 -0.093 0.892
S -0.598 0.881 1.569
C 0.382 1.853 2.728
H 0.622 -1.395 -4.732
H -2.506 -0.743 -1.689
H -2.080 -0.605 0.106
H 1.550 -1.312 -0.538
H 1.576 -0.135 1.496
H -0.314 2.483 3.275
H 0.899 1.202 3.430
H 1.094 2.479 2.199

16
C#CC(=C)/C=C\SC conformer 3, 3.33 kcal/mol
C -1.250 -2.218 0.030
C -1.099 -1.054 -0.252
C -0.930 0.321 -0.623
C -1.961 1.176 -0.498
C 0.330 0.740 -1.256
C 1.580 0.307 -1.024
S 2.199 -0.735 0.236
C 1.287 -0.204 1.700
H -1.373 -3.242 0.280
H -2.904 0.855 -0.082
H -1.860 2.204 -0.815
H 0.217 1.487 -2.033
H 2.366 0.666 -1.677
H 1.878 -0.539 2.549
H 1.223 0.881 1.712
H 0.297 -0.645 1.751

## O/C(=C/CCl)CC1CC1

- 1: H10-O1-C2-C3 -2°; C2-C3-C4-Cl5 -100°; O1-C2-C6-C7 -65°; C2-C6-C7-C8 -151°, 0.00
- 2: H10-O1-C2-C3 1°; C2-C3-C4-Cl5 -103°; O1-C2-C6-C7 69°; C2-C6-C7-C8 154°, 0.37
- 3: H10-O1-C2-C3 -1°; C2-C3-C4-Cl5 105°; O1-C2-C6-C7 -84°; C2-C6-C7-C8 80°, 0.64
- 4: H10-O1-C2-C3 168°; C2-C3-C4-Cl5 -97°; O1-C2-C6-C7 48°; C2-C6-C7-C8 -159°, 0.80
- 5: H10-O1-C2-C3 0°; C2-C3-C4-Cl5 -105°; O1-C2-C6-C7 88°; C2-C6-C7-C8 38°, 0.94

## CC#CC[C@H](C)OC(=O)Cc1ccc(C#N)cc1

- 1: C3-C4-C5-C6 -177°; C4-C5-O7-C8 -147°; C5-O7-C8-O9 -5°; O7-C8-C10-C11 -72°; C8-C10-C11-C12 -83°, 0.00
- 2: C3-C4-C5-C6 -176°; C4-C5-O7-C8 -145°; C5-O7-C8-O9 -5°; O7-C8-C10-C11 -75°; C8-C10-C11-C12 -92°, 0.08
- 3: C3-C4-C5-C6 -64°; C4-C5-O7-C8 -80°; C5-O7-C8-O9 -4°; O7-C8-C10-C11 -78°; C8-C10-C11-C12 -79°, 1.27
- 4: C3-C4-C5-C6 57°; C4-C5-O7-C8 -152°; C5-O7-C8-O9 -2°; O7-C8-C10-C11 -74°; C8-C10-C11-C12 -93°, 1.78

## CC(=O)N(C[C@]12CCCS[C@H]1CCN2)[C@H]1C[C@H](Cl)[C@@H]1C(=O)O

- 1: C1-C2-N4-C5 174°; C2-N4-C5-C6 99°; N4-C5-C6-C7 -38°; C2-N4-C15-C16 138°; C17-C19-C20-O21 50°, 0.00
- 2: C1-C2-N4-C5 10°; C2-N4-C5-C6 -109°; N4-C5-C6-C7 -83°; C2-N4-C15-C16 -62°; C17-C19-C20-O21 -131°, 1.73
- 3: C1-C2-N4-C5 -3°; C2-N4-C5-C6 -104°; N4-C5-C6-C7 -177°; C2-N4-C15-C16 -48°; C17-C19-C20-O21 89°, 2.12
- 4: C1-C2-N4-C5 -14°; C2-N4-C5-C6 -97°; N4-C5-C6-C7 180°; C2-N4-C15-C16 -136°; C17-C19-C20-O21 -88°, 2.62
- 5: C1-C2-N4-C5 4°; C2-N4-C5-C6 108°; N4-C5-C6-C7 -57°; C2-N4-C15-C16 -58°; C17-C19-C20-O21 56°, 3.03

## CC(=O)N(C[C@]12CCCS[C@H]1CCN2)[C@H]1C[C@@H](Cl)[C@H]1C(=O)O

- 1: C1-C2-N4-C5 -5°; C2-N4-C5-C6 -99°; N4-C5-C6-C7 -57°; C2-N4-C15-C16 -153°; C17-C19-C20-O21 72°, 0.00
- 2: C1-C2-N4-C5 -11°; C2-N4-C5-C6 107°; N4-C5-C6-C7 -178°; C2-N4-C15-C16 -54°; C17-C19-C20-O21 166°; C5 on C6 axial; N14 on C6 equatorial; C12 on C11 axial, 0.46
- 3: C1-C2-N4-C5 -19°; C2-N4-C5-C6 95°; N4-C5-C6-C7 -137°; C2-N4-C15-C16 -152°; C17-C19-C20-O21 -105°; C5 on C6 axial; N14 on C6 equatorial; C12 on C11 axial, 0.65
- 4: C1-C2-N4-C5 -178°; C2-N4-C5-C6 -90°; N4-C5-C6-C7 -57°; C2-N4-C15-C16 -171°; C17-C19-C20-O21 -131°, 1.08
- 5: C1-C2-N4-C5 -5°; C2-N4-C5-C6 -99°; N4-C5-C6-C7 70°; C2-N4-C15-C16 -153°; C17-C19-C20-O21 72°, 1.47